Computed conformers (isolated molecules, atoms numbered as in the SMILES, hydrogens last, machine-learned potential, ±0.004 eV)

**CC#C[C@H]1NC(=O)[C@@H]1S**

| conformer | shape | ΔE (eV) |
| --- | --- | --- |
| 1 | C6-C8-S9-H16 -38° | 0.000 |
| 2 | C6-C8-S9-H16 41° | 0.005 |
| 3 | C6-C8-S9-H16 41° | 0.006 |
| 4 | C6-C8-S9-H16 -180° | 0.025 |

**CC#C[C@H]1NC(=O)[C@H]1[SiH3]**

| conformer | shape | ΔE (eV) |
| --- | --- | --- |
| 1 | differs in other angles | 0.000 |
| 2 | differs in other angles | 0.000 |

**CC#C[C@H]1NC(=O)[C@H]1c1ccc(Cl)cc1**

| conformer | shape | ΔE (eV) |
| --- | --- | --- |
| 1 | C6-C8-C9-C10 -165° | 0.000 |
| 2 | C6-C8-C9-C10 -177° | 0.000 |
| 3 | C6-C8-C9-C10 173° | 0.002 |